Computed effects of one substituent (gas phase, 298.15 K, from a machine-learned potential, ±2 kJ/mol)

Bond dissociation enthalpy

substituent: molecule; product; bond dissociation enthalpy (kJ/mol)
methyl: CCC(=O)C(O)OC(F)(F)F; C[CH]C(=O)C(O)OC(F)(F)F + [H]; 378.0
2-furyl: O=C(Cc1ccco1)C(O)OC(F)(F)F; O=C([CH]c1ccco1)C(O)OC(F)(F)F + [H]; 331.9
hydroxy: O=C(CO)C(O)OC(F)(F)F; O=C([CH]O)C(O)OC(F)(F)F + [H]; 331.0
methoxy: COCC(=O)C(O)OC(F)(F)F; CO[CH]C(=O)C(O)OC(F)(F)F + [H]; 344.8
cyanomethyl: N#CCCC(=O)C(O)OC(F)(F)F; N#CC[CH]C(=O)C(O)OC(F)(F)F + [H]; 390.3
H: CC(=O)C(O)OC(F)(F)F; [CH2]C(=O)C(O)OC(F)(F)F + [H]; 402.0

substituent: molecule; product; bond dissociation enthalpy (kJ/mol)
acetoxy: CC(=O)OCC(=O)CC(O)CO; CC(=O)O[CH]C(=O)CC(O)CO + [H]; 381.1
nitro: O=C(CC(O)CO)C[N+](=O)[O-]; O=C([CH][N+](=O)[O-])CC(O)CO + [H]; 402.7
isopropenyl: C=C(C)CC(=O)CC(O)CO; C=C(C)[CH]C(=O)CC(O)CO + [H]; 348.2
trimethylsilyl: C[Si](C)(C)CC(=O)CC(O)CO; C[Si](C)(C)[CH]C(=O)CC(O)CO + [H]; 397.7
H: CC(=O)CC(O)CO; [CH2]C(=O)CC(O)CO + [H]; 403.4
4-nitrophenyl: O=C(Cc1ccc([N+](=O)[O-])cc1)CC(O)CO; O=C([CH]c1ccc([N+](=O)[O-])cc1)CC(O)CO + [H]; 358.8

Hydrolysis of the C(=O)-O bond with O

substituent: molecule; product; reaction enthalpy (kJ/mol)
cyclopropyl: CC(=O)NCC(=O)OC(=O)CC1CC1; CC(=O)NCC(=O)O + O=C(O)CC1CC1; -43.3
4-pyridyl: CC(=O)NCC(=O)OC(=O)Cc1ccncc1; CC(=O)NCC(=O)O + O=C(O)Cc1ccncc1; -35.8
oxiranyl: CC(=O)NCC(=O)OC(=O)CC1CO1; CC(=O)NCC(=O)O + O=C(O)CC1CO1; -38.0
4-chlorophenyl: CC(=O)NCC(=O)OC(=O)Cc1ccc(Cl)cc1; CC(=O)NCC(=O)O + O=C(O)Cc1ccc(Cl)cc1; -32.3
H: CC(=O)NCC(=O)OC(C)=O; CC(=O)NCC(=O)O + CC(=O)O; -45.3
trifluoromethyl: CC(=O)NCC(=O)OC(=O)CC(F)(F)F; CC(=O)NCC(=O)O + O=C(O)CC(F)(F)F; -45.3